Bonds broken and formed, computed (isolated molecules, 298.15 K, bond dissociation enthalpies in kJ/mol, from a machine-learned potential, ±2 kJ/mol)

O=C1CC(F)CCN1[N+](=O)[O-] + hydrogen, [H][H] → O=C1CC(F)CCN1 + O=[NH+][O-]; broken N-N in O=C1CC(F)CCN1[N+](=O)[O-] 186.3, H-H in hydrogen, [H][H] 435.4; formed N-H in O=C1CC(F)CCN1 452.4, N-H in O=[NH+][O-] 294.5; ΔH 621.7 - 746.9 = -125.2 kJ/mol

CC=COOC + water, O → COOC=CO + methane, C; broken C-C in CC=COOC 431.6, O-H in water, O 496.4; formed C-O in COOC=CO 462.5, C-H in methane, C 438.0; ΔH 928.0 - 900.5 = 27.5 kJ/mol